Calculated bond lengths and angles (isolated molecules, atoms numbered as in the SMILES, hydrogens last)

**CN(C)CC(=O)c1cccc(C(=O)O)c1**

| bond | length (Å) |
| --- | --- |
| C1-N2 | 1.453 |
| N2-C3 | 1.452 |
| N2-C4 | 1.452 |
| C4-C5 | 1.519 |
| C5=O6 | 1.215 |
| C5-C7 | 1.494 |
| C7:C8 | 1.398 |
| C8:C9 | 1.387 |
| C9:C10 | 1.391 |
| C10:C11 | 1.394 |
| C11-C12 | 1.483 |
| C12=O13 | 1.205 |
| C12-O14 | 1.349 |
| C11:C15 | 1.393 |
| C15:C7 | 1.392 |
| C1-H16 | 1.100 |
| C1-H17 | 1.088 |
| C1-H18 | 1.089 |
| C3-H19 | 1.089 |
| C3-H20 | 1.101 |
| C3-H21 | 1.088 |
| C4-H22 | 1.099 |
| C4-H23 | 1.093 |
| C8-H24 | 1.081 |
| C9-H25 | 1.080 |
| C10-H26 | 1.079 |
| O14-H27 | 0.965 |
| C15-H28 | 1.079 |

| angle | value (degrees) |
| --- | --- |
| C1-N2-C3 | 110.5 |
| C1-N2-C4 | 110.7 |
| C3-N2-C4 | 110.3 |
| N2-C4-C5 | 111.9 |
| C4-C5-O6 | 120.4 |
| C4-C5-C7 | 118.9 |
| O6-C5-C7 | 120.7 |
| C5-C7-C8 | 118.3 |
| C5-C7-C15 | 122.2 |
| C8-C7-C15 | 119.5 |
| C7-C8-C9 | 120.4 |
| C8-C9-C10 | 120.0 |
| C9-C10-C11 | 119.7 |
| C10-C11-C12 | 122.0 |

**CN(C)CC(=O)c1cccc(C(F)(F)F)c1**

| bond | length (Å) |
| --- | --- |
| C1-N2 | 1.454 |
| N2-C3 | 1.453 |
| N2-C4 | 1.453 |
| C4-C5 | 1.520 |
| C5=O6 | 1.214 |
| C5-C7 | 1.495 |
| C7:C8 | 1.396 |
| C8:C9 | 1.387 |
| C9:C10 | 1.391 |
| C10:C11 | 1.390 |
| C11-C12 | 1.500 |
| C12-F13 | 1.337 |
| C12-F14 | 1.337 |
| C12-F15 | 1.341 |
| C11:C16 | 1.389 |
| C16:C7 | 1.394 |
| C1-H17 | 1.088 |
| C1-H18 | 1.089 |
| C1-H19 | 1.100 |
| C3-H20 | 1.100 |
| C3-H21 | 1.089 |
| C3-H22 | 1.088 |
| C4-H23 | 1.099 |
| C4-H24 | 1.093 |
| C8-H25 | 1.080 |
| C9-H26 | 1.080 |
| C10-H27 | 1.080 |
| C16-H28 | 1.079 |

| angle | value (degrees) |
| --- | --- |
| C1-N2-C3 | 110.3 |
| C1-N2-C4 | 110.7 |
| C3-N2-C4 | 110.1 |
| N2-C4-C5 | 112.2 |
| C4-C5-O6 | 120.3 |
| C4-C5-C7 | 119.1 |
| O6-C5-C7 | 120.6 |
| C5-C7-C8 | 118.3 |
| C5-C7-C16 | 122.1 |
| C8-C7-C16 | 119.6 |
| C7-C8-C9 | 120.4 |
| C8-C9-C10 | 120.1 |
| C9-C10-C11 | 119.5 |
| C10-C11-C12 | 119.9 |

**CN(C)CC(=O)c1cccc(Cl)c1**

| bond | length (Å) |
| --- | --- |
| C1-N2 | 1.452 |
| N2-C3 | 1.454 |
| N2-C4 | 1.453 |
| C4-C5 | 1.520 |
| C5=O6 | 1.215 |
| C5-C7 | 1.495 |
| C7:C8 | 1.396 |
| C8:C9 | 1.386 |
| C9:C10 | 1.392 |
| C10:C11 | 1.388 |
| C11-Cl12 | 1.732 |
| C11:C13 | 1.387 |
| C13:C7 | 1.395 |
| C1-H14 | 1.088 |
| C1-H15 | 1.089 |
| C1-H16 | 1.100 |
| C3-H17 | 1.088 |
| C3-H18 | 1.100 |
| C3-H19 | 1.089 |
| C4-H20 | 1.099 |
| C4-H21 | 1.093 |
| C8-H22 | 1.080 |
| C9-H23 | 1.080 |
| C10-H24 | 1.080 |
| C13-H25 | 1.079 |

| angle | value (degrees) |
| --- | --- |
| C1-N2-C3 | 110.3 |
| C1-N2-C4 | 109.9 |
| C3-N2-C4 | 110.7 |
| N2-C4-C5 | 112.6 |
| C4-C5-O6 | 120.0 |
| C4-C5-C7 | 119.4 |
| O6-C5-C7 | 120.6 |
| C5-C7-C8 | 118.1 |
| C5-C7-C13 | 121.9 |
| C8-C7-C13 | 119.9 |
| C7-C8-C9 | 120.1 |
| C8-C9-C10 | 120.4 |
| C9-C10-C11 | 119.0 |
| C10-C11-Cl12 | 119.3 |

**CN(C)CC(=O)c1cccc(F)c1**

| bond | length (Å) |
| --- | --- |
| C1-N2 | 1.455 |
| N2-C3 | 1.453 |
| N2-C4 | 1.454 |
| C4-C5 | 1.520 |
| C5=O6 | 1.214 |
| C5-C7 | 1.494 |
| C7:C8 | 1.395 |
| C8:C9 | 1.391 |
| C9:C10 | 1.389 |
| C10:C11 | 1.386 |
| C11-F12 | 1.342 |
| C11:C13 | 1.378 |
| C13:C7 | 1.397 |
| C1-H14 | 1.089 |
| C1-H15 | 1.088 |
| C1-H16 | 1.100 |
| C3-H17 | 1.101 |
| C3-H18 | 1.088 |
| C3-H19 | 1.089 |
| C4-H20 | 1.099 |
| C4-H21 | 1.093 |
| C8-H22 | 1.079 |
| C9-H23 | 1.080 |
| C10-H24 | 1.080 |
| C13-H25 | 1.080 |

| angle | value (degrees) |
| --- | --- |
| C1-N2-C3 | 110.2 |
| C1-N2-C4 | 110.6 |
| C3-N2-C4 | 109.8 |
| N2-C4-C5 | 112.5 |
| C4-C5-O6 | 120.0 |
| C4-C5-C7 | 119.3 |
| O6-C5-C7 | 120.7 |
| C5-C7-C8 | 122.4 |
| C5-C7-C13 | 117.5 |
| C8-C7-C13 | 120.1 |
| C7-C8-C9 | 119.9 |
| C8-C9-C10 | 120.5 |
| C9-C10-C11 | 118.4 |
| C10-C11-F12 | 118.5 |

**CN(C)CC(=O)c1cccc(S)c1**

| bond | length (Å) |
| --- | --- |
| C1-N2 | 1.454 |
| N2-C3 | 1.452 |
| N2-C4 | 1.453 |
| C4-C5 | 1.520 |
| C5=O6 | 1.215 |
| C5-C7 | 1.494 |
| C7:C8 | 1.395 |
| C8:C9 | 1.391 |
| C9:C10 | 1.387 |
| C10:C11 | 1.398 |
| C11-S12 | 1.763 |
| C11:C13 | 1.389 |
| C13:C7 | 1.396 |
| C1-H14 | 1.088 |
| C1-H15 | 1.088 |
| C1-H16 | 1.100 |
| C3-H17 | 1.089 |
| C3-H18 | 1.101 |
| C3-H19 | 1.088 |
| C4-H20 | 1.099 |
| C4-H21 | 1.093 |
| C8-H22 | 1.079 |
| C9-H23 | 1.081 |
| C10-H24 | 1.082 |
| S12-H25 | 1.336 |
| C13-H26 | 1.081 |

| angle | value (degrees) |
| --- | --- |
| C1-N2-C3 | 110.2 |
| C1-N2-C4 | 110.6 |
| C3-N2-C4 | 109.8 |
| N2-C4-C5 | 112.5 |
| C4-C5-O6 | 119.8 |
| C4-C5-C7 | 119.3 |
| O6-C5-C7 | 120.8 |
| C5-C7-C8 | 122.5 |
| C5-C7-C13 | 117.4 |
| C8-C7-C13 | 120.1 |
| C7-C8-C9 | 119.4 |
| C8-C9-C10 | 120.6 |
| C9-C10-C11 | 120.1 |
| C10-C11-S12 | 117.7 |

**CN(C)c1cccc(C(=O)CBr)c1**

| bond | length (Å) |
| --- | --- |
| C1-N2 | 1.448 |
| N2-C3 | 1.449 |
| N2-C4 | 1.386 |
| C4:C5 | 1.408 |
| C5:C6 | 1.387 |
| C6:C7 | 1.389 |
| C7:C8 | 1.394 |
| C8-C9 | 1.490 |
| C9=O10 | 1.214 |
| C9-C11 | 1.515 |
| C11-Br12 | 1.944 |
| C8:C13 | 1.393 |
| C13:C4 | 1.401 |
| C1-H14 | 1.088 |
| C1-H15 | 1.097 |
| C1-H16 | 1.086 |
| C3-H17 | 1.096 |
| C3-H18 | 1.088 |
| C3-H19 | 1.086 |
| C5-H20 | 1.079 |
| C6-H21 | 1.081 |
| C7-H22 | 1.079 |
| C11-H23 | 1.083 |
| C11-H24 | 1.085 |
| C13-H25 | 1.078 |

| angle | value (degrees) |
| --- | --- |
| C1-N2-C3 | 115.7 |
| C1-N2-C4 | 117.8 |
| C3-N2-C4 | 117.5 |
| N2-C4-C5 | 121.3 |
| N2-C4-C13 | 121.2 |
| C5-C4-C13 | 117.5 |
| C4-C5-C6 | 121.0 |
| C5-C6-C7 | 121.1 |
| C6-C7-C8 | 118.6 |
| C7-C8-C9 | 122.2 |
| C7-C8-C13 | 120.7 |
| C9-C8-C13 | 117.1 |
| C8-C9-O10 | 122.0 |
| C8-C9-C11 | 119.2 |